One bond to hydrogen stretched or pressed, calculated positions (Å) and forces (eV/Å, ±0.009). Atoms in the order of the SMILES, hydrogens last

| molecule | bond | relaxed length (Å) | length (Å) | force on H, away from its neighbour (eV/Å) | energy above the relaxed shape (eV) |
| --- | --- | --- | --- | --- | --- |
| C=C[C@H](OC(=O)Cc1ccc(OC)cc1)SC | C7–H23 | 1.087 | 1.304 | -3.985 | 0.530 |
| C=C[C@](O)(CCC#N)OC | O4–H14 | 0.963 | 0.848 | 8.739 | 0.436 |

C=C[C@H](OC(=O)Cc1ccc(OC)cc1)SC

atom x y z Fx Fy Fz
C1 2.811 -2.951 -0.797 0.028 0.011 0.009
C2 3.103 -2.355 0.357 -0.030 -0.004 -0.001
C3 2.108 -1.749 1.288 -0.007 0.032 0.005
O4 0.794 -2.032 0.811 -0.064 -0.016 -0.025
C5 -0.199 -1.947 1.726 -0.143 0.005 0.271
O6 -0.018 -1.878 2.912 0.060 -0.003 -0.050
C7 -1.536 -1.884 1.033 -2.455 -0.243 2.312
C8 -1.644 -0.569 0.299 -0.104 -0.050 0.179
C9 -1.709 -0.518 -1.094 -0.009 -0.037 -0.028
C10 -1.748 0.695 -1.763 0.000 -0.013 -0.021
C11 -1.716 1.890 -1.044 -0.003 0.023 -0.011
O12 -1.750 3.028 -1.786 0.002 -0.036 0.012
C13 -1.707 4.253 -1.080 -0.040 0.019 0.006
C14 -1.650 1.858 0.347 0.015 -0.001 0.020
C15 -1.614 0.629 1.003 0.024 0.046 -0.035
S16 2.351 0.042 1.461 -0.003 -0.008 -0.009
C17 2.062 0.548 -0.245 0.029 -0.014 -0.004
H18 3.598 -3.353 -1.418 -0.003 -0.006 -0.008
H19 1.792 -3.052 -1.135 -0.014 -0.002 -0.005
H20 4.130 -2.251 0.683 0.016 -0.005 0.002
H21 2.223 -2.134 2.300 -0.001 -0.007 0.004
H22 -1.613 -2.711 0.328 -0.133 -0.021 0.110
H23 -2.460 -2.008 1.945 2.842 0.340 -2.773
H24 -1.722 -1.439 -1.663 -0.007 0.009 0.004
H25 -1.800 0.739 -2.842 0.003 -0.001 0.016
H26 -0.787 4.344 -0.502 0.010 0.000 0.007
H27 -1.741 5.033 -1.833 0.002 0.000 0.005
H28 -2.566 4.355 -0.413 0.023 -0.002 -0.016
H29 -1.620 2.767 0.927 -0.002 -0.019 -0.014
H30 -1.544 0.612 2.082 -0.013 -0.011 0.024
H31 1.044 0.311 -0.543 -0.009 0.002 -0.006
H32 2.200 1.626 -0.266 0.000 0.001 0.000
H33 2.774 0.078 -0.920 -0.015 0.012 0.017

C=C[C@](O)(CCC#N)OC

atom x y z Fx Fy Fz
C1 -2.726 -0.400 -0.340 -0.022 0.002 0.006
C2 -1.500 -0.889 -0.183 0.028 -0.032 -0.010
C3 -0.251 -0.056 -0.062 -0.122 -0.108 0.041
O4 -0.643 1.281 0.077 -6.866 -5.171 0.114
C5 0.633 -0.289 -1.293 0.023 0.017 0.000
C6 2.089 0.153 -1.123 0.013 0.011 -0.042
C7 2.211 1.578 -0.822 -0.028 0.067 0.034
N8 2.240 2.706 -0.563 0.005 -0.058 -0.017
O9 0.533 -0.484 1.036 -0.020 0.040 -0.017
C10 -0.119 -0.391 2.295 -0.016 0.034 -0.006
H11 -3.575 -1.060 -0.435 0.006 0.005 -0.002
H12 -2.898 0.666 -0.371 0.004 0.001 -0.001
H13 -1.326 -1.958 -0.149 -0.003 0.014 -0.004
H14 0.045 1.777 0.063 7.020 5.205 -0.131
H15 0.643 -1.356 -1.513 -0.016 0.015 0.011
H16 0.167 0.222 -2.134 -0.002 -0.003 -0.010
H17 2.644 -0.048 -2.039 -0.019 -0.002 0.027
H18 2.553 -0.403 -0.312 0.003 -0.003 0.000
H19 0.614 -0.690 3.037 0.009 -0.002 0.003
H20 -0.447 0.629 2.490 0.007 -0.021 0.001
H21 -0.981 -1.057 2.344 -0.004 -0.010 0.001